**Tautomers (computed, gas phase, 298.15 K, ±0.6 kcal/mol)**

tautomer A                  tautomer B                ΔH (A to B) (kcal/mol)  ΔG (A to B) (kcal/mol)  B at equilibrium (%)
COC(=O)N1CC(=C(C)O)CC1=O    COC(=O)N1CC(C(C)=O)CC1=O  -9.0                    -9.1                    >99
C=C(O)C1C=C(O)N(C(=O)OC)C1  COC(=O)N1CC(C(C)=O)CC1=O  -25.1                   -26.1                   >99
COC(=O)N1CC(=C(C)O)C=C1O    COC(=O)N1CC(C(C)=O)CC1=O  -19.6                   -19.9                   >99
COC(=O)N1CC(C(C)=O)C=C1O    COC(=O)N1CC(C(C)=O)CC1=O  -13.7                   -14.1                   >99
OCN1CC(F)C=C1O              O=C1CC(F)CN1CO            -24.3                   -25.2                   >99
C#Cc1ccc2[nH]c(SC)nc2c1     C#Cc1ccc2nc(SC)[nH]c2c1   -0.1                    0.0                     51
NC(=CO)C(O)NCC(F)(F)F       NC(CO)C(=O)NCC(F)(F)F     -26.2                   -25.7                   >99
NC(C=O)C(O)NCC(F)(F)F       NC(CO)C(=O)NCC(F)(F)F     -18.9                   -18.8                   >99
NC(CO)C(O)=NCC(F)(F)F       NC(CO)C(=O)NCC(F)(F)F     -11.6                   -12.0                   >99
NC(CO)=C(O)NCC(F)(F)F       NC(CO)C(=O)NCC(F)(F)F     -24.9                   -25.0                   >99